Calculated conformers of Brc1cccc(/C=C/CC2CC2)c1 (isolated molecules, atoms numbered as in the SMILES, hydrogens last, machine-learned potential, ±0.1 kcal/mol):

conformer	shape	relative energy (kcal/mol)
1	C5-C6-C7-C8 -166°; C7-C8-C9-C10 121°; C8-C9-C10-C11 152°	0.00
2	C5-C6-C7-C8 11°; C7-C8-C9-C10 121°; C8-C9-C10-C11 152°	0.06
3	C5-C6-C7-C8 11°; C7-C8-C9-C10 -122°; C8-C9-C10-C11 -83°	0.07
4	C5-C6-C7-C8 165°; C7-C8-C9-C10 -5°; C8-C9-C10-C11 83°	0.15
5	C5-C6-C7-C8 -16°; C7-C8-C9-C10 -4°; C8-C9-C10-C11 152°	0.21